Computed enthalpies of isomers (gas phase, 298.15 K):

C16H20FNO5 (±0.3 kcal/mol)

{"isomer": "CCO[C@]1([C@@](F)(CC(=O)O)c2ccc(C(=O)O)cc2)CCNC1", "delta_h_relative_to_the_lowest_isomer_listed_kcal_per_mol": 0.0}
{"isomer": "CCO[C@]1([C@](F)(CC(=O)O)c2ccc(C(=O)O)cc2)CCNC1", "delta_h_relative_to_the_lowest_isomer_listed_kcal_per_mol": 2.3}

C7H14ClN (±0.19 kcal/mol)

{"isomer": "CN[C@@H]1CC[C@@H](Cl)CC1", "delta_h_relative_to_the_lowest_isomer_listed_kcal_per_mol": 0.0}
{"isomer": "CN[C@@H]1CC[C@H](Cl)CC1", "delta_h_relative_to_the_lowest_isomer_listed_kcal_per_mol": 0.5}

C12H19BrFN3O4S3 (±0.3 kcal/mol)

{"isomer": "C=C[C@]1(NS(=O)(=O)[C@H]2N[C@@H](F)N[C@H](Br)[C@@]2(/C=C/O)OC)CCSS1", "delta_h_relative_to_the_lowest_isomer_listed_kcal_per_mol": 0.0}
{"isomer": "C=C[C@]1(NS(=O)(=O)[C@H]2N[C@H](F)N[C@@H](Br)[C@@]2(/C=C\\O)OC)CCSS1", "delta_h_relative_to_the_lowest_isomer_listed_kcal_per_mol": 1.0}
{"isomer": "C=C[C@]1(NS(=O)(=O)[C@H]2N[C@@H](F)N[C@@H](Br)[C@]2(/C=C\\O)OC)CCSS1", "delta_h_relative_to_the_lowest_isomer_listed_kcal_per_mol": 3.0}
{"isomer": "C=C[C@]1(NS(=O)(=O)[C@H]2N[C@@H](F)N[C@@H](Br)[C@@]2(/C=C/O)OC)CCSS1", "delta_h_relative_to_the_lowest_isomer_listed_kcal_per_mol": 4.4}

C9H16O3 (±0.2 kcal/mol)

{"isomer": "CCO[C@H]1CCCC[C@@H]1C(=O)O", "delta_h_relative_to_the_lowest_isomer_listed_kcal_per_mol": 0.0}
{"isomer": "CCO[C@H]1CCCC[C@H]1C(=O)O", "delta_h_relative_to_the_lowest_isomer_listed_kcal_per_mol": 0.5}

C9H15NO3 (±0.2 kcal/mol)

{"isomer": "COC(=O)[C@H]1CO[C@@H]2CNCC[C@@H]21", "delta_h_relative_to_the_lowest_isomer_listed_kcal_per_mol": 0.0}
{"isomer": "COC(=O)[C@H]1CO[C@H]2CNCC[C@H]21", "delta_h_relative_to_the_lowest_isomer_listed_kcal_per_mol": 0.1}
{"isomer": "COC(=O)[C@H]1CO[C@H]2CNCC[C@@H]21", "delta_h_relative_to_the_lowest_isomer_listed_kcal_per_mol": 2.5}
{"isomer": "COC(=O)[C@H]1CO[C@@H]2CNCC[C@H]21", "delta_h_relative_to_the_lowest_isomer_listed_kcal_per_mol": 2.8}

C11H19NO (±0.6 kcal/mol)

{"isomer": "CC(C)(C)/C=N/C(=O)CC1CCC1", "delta_h_relative_to_the_lowest_isomer_listed_kcal_per_mol": 0.0}
{"isomer": "C=CCCN(C)C(=O)CC1CCC1", "delta_h_relative_to_the_lowest_isomer_listed_kcal_per_mol": 8.3}